# Calculated electron affinities of radicals (gas phase, 298.15 K, machine-learned potential, ±0.6 kcal/mol)

radical: anion, electron affinity (kcal/mol)
[CH2]C(=O)NC(c1ccccc1)N(C)C: [CH2-]C(=O)NC(c1ccccc1)N(C)C, 42.2
[CH2]C(=O)NC(c1ccccc1)[N+](=O)[O-]: [CH2-]C(=O)NC(c1ccccc1)[N+](=O)[O-], 50.0
[CH2]C(=O)NC(c1ccccc1)S(C)(=O)=O: [CH2-]C(=O)NC(c1ccccc1)S(C)(=O)=O, 54.6
CC(=O)N[C](c1ccccc1)S(C)(=O)=O: CC(=O)N[C-](c1ccccc1)S(C)(=O)=O, 57.5
[CH2]S(=O)(=O)C(NC(C)=O)c1ccccc1: [CH2-]S(=O)(=O)C(NC(C)=O)c1ccccc1, 61.4
CC(=O)[N]C(c1ccccc1)N(C)C: CC(=O)[N-]C(c1ccccc1)N(C)C, 68.9
CC(=O)[N]C(c1ccccc1)S(C)(=O)=O: CC(=O)[N-]C(c1ccccc1)S(C)(=O)=O, 82.0
CC(=O)[N]C(c1ccccc1)[N+](=O)[O-]: CC(=O)[N-]C(c1ccccc1)[N+](=O)[O-], 83.4